Calculated conformers (isolated molecules, atoms numbered as in the SMILES, hydrogens last, from a machine-learned potential, ±0.4 kJ/mol)

CCc1c(NN/C=N/O)n[nH]c1[P@](C)CC#N:

conformer	shape	energy above the lowest (kJ/mol)
1	C1-C2-C3-C4 -78°; C3-C4-N5-N6 156°; C4-N5-N6-C7 -63°; N5-N6-C7-N8 -19°; C7-N8-O9-H26 -177°	0.0
2	C1-C2-C3-C4 -63°; C3-C4-N5-N6 -54°; C4-N5-N6-C7 -38°; N5-N6-C7-N8 140°; C7-N8-O9-H26 180°	0.6
3	C1-C2-C3-C4 73°; C3-C4-N5-N6 153°; C4-N5-N6-C7 -62°; N5-N6-C7-N8 -20°; C7-N8-O9-H26 -178°	0.8
4	C1-C2-C3-C4 96°; C3-C4-N5-N6 -61°; C4-N5-N6-C7 -81°; N5-N6-C7-N8 -139°; C7-N8-O9-H26 -178°	2.8
5	C1-C2-C3-C4 -70°; C3-C4-N5-N6 -59°; C4-N5-N6-C7 152°; N5-N6-C7-N8 141°; C7-N8-O9-H26 177°	14.3

CCc1c(NN/C=N\O)n[nH]c1[P@](C)CC#N:

conformer	shape	energy above the lowest (kJ/mol)
1	C1-C2-C3-C4 -70°; C3-C4-N5-N6 -60°; C4-N5-N6-C7 109°; N5-N6-C7-N8 -161°; C7-N8-O9-H26 179°	0.0
2	C1-C2-C3-C4 71°; C3-C4-N5-N6 56°; C4-N5-N6-C7 -110°; N5-N6-C7-N8 160°; C7-N8-O9-H26 -179°	0.3
3	C1-C2-C3-C4 -64°; C3-C4-N5-N6 -52°; C4-N5-N6-C7 -41°; N5-N6-C7-N8 155°; C7-N8-O9-H26 -180°	13.6
4	C1-C2-C3-C4 75°; C3-C4-N5-N6 169°; C4-N5-N6-C7 96°; N5-N6-C7-N8 -160°; C7-N8-O9-H26 176°	17.2
5	C1-C2-C3-C4 -69°; C3-C4-N5-N6 -57°; C4-N5-N6-C7 -77°; N5-N6-C7-N8 -159°; C7-N8-O9-H26 176°	17.3